# Bond dissociation enthalpy by substituent, computed (isolated molecules, 298.15 K, machine-learned potential, ±1.8 kJ/mol)

| substituent | molecule | product | bond dissociation enthalpy (kJ/mol) |
| --- | --- | --- | --- |
| mercapto | COCCC(S)Br | [CH2]COC + S[CH]Br | 360 |
| dimethylamino | COCCC(Br)N(C)C | [CH2]COC + CN(C)[CH]Br | 378 |
| isopropyl | COCCC(Br)C(C)C | [CH2]COC + CC(C)[CH]Br | 379 |
| H | COCCCBr | [CH2]COC + [CH2]Br | 382 |
| phenoxy | COCCC(Br)Oc1ccccc1 | [CH2]COC + Br[CH]Oc1ccccc1 | 383 |